Calculated weakest bonds of unstable molecules (isolated molecules, 298.15 K, machine-learned potential, ±0.5 kcal/mol)

molecule,weakest bond,bond dissociation enthalpy (kcal/mol)
C=CCC=CCOO,O-O,45.0
O=[N+]([O-])OCOC(F)(F)F,N-O,37.0
COC(=O)C1CCN([N+](=O)[O-])CC1,N-N,48.5
CN(C)COO,O-O,44.6
CSc1ccc(N[N+](=O)[O-])o1,N-N,21.5
O=[N+]([O-])OCOc1ccccc1,N-O,38.4